Enthalpies of isomers of C15H18S, computed (gas phase, 298.15 K, ±3 kJ/mol):

isomer: enthalpy above the lowest of these (kJ/mol)
- C=C[C@H](Cc1ccccc1)S/C=C/C(=C)C: 0
- C=C[C@H](S/C=C\C1CCC1)c1ccccc1: 49